# Interaction energies, computed (isolated molecules, molecules kept rigid in the shapes that they have in contact, zero with the same shapes far apart, from a machine-learned potential, ±0.4 kJ/mol)

## N#CCC(Cl)Cl and Br, N···Br

distance (Å)  energy (kJ/mol)
3.19          -11.3
3.39          -17.6
3.59          -19.0
3.79          -18.1
3.99          -16.2
4.29          -12.8
4.59          -9.8
5.09          -6.0
5.59          -3.7
6.59          -1.4
7.59          -0.6
9.59          -0.1

## CCl and OCCO, Cl···C

distance (Å)  energy (kJ/mol)
3.33          -7.5
3.53          -15.4
3.73          -17.2
3.93          -16.2
4.13          -14.3
4.43          -11.1
4.73          -8.4
5.23          -5.3
5.73          -3.5
6.73          -1.8
7.73          -1.0
9.73          -0.4

## c1cnc[nH]1 and CC(=O)O, N···H

distance (Å)  energy (kJ/mol)
1.34          -17.8
1.54          -54.5
1.74          -62.3
1.94          -58.2
2.14          -50.1
2.44          -37.5
2.74          -27.2
3.24          -16.0
3.74          -9.7
4.74          -4.1
5.74          -1.9
7.74          -0.6

## CC and C=O, C···C

distance (Å)  energy (kJ/mol)
3.29          -1.7
3.49          -4.9
3.69          -5.6
3.89          -5.2
4.09          -4.5
4.39          -3.3
4.69          -2.3
5.19          -1.2
5.69          -0.7
6.69          -0.3
7.69          -0.1
9.69          0.0

## NC1C=CC=C1 and COC, H···O

distance (Å)  energy (kJ/mol)
1.71          -6.7
1.91          -17.8
2.11          -20.3
2.31          -18.9
2.51          -16.3
2.81          -12.1
3.11          -8.6
3.61          -4.7
4.11          -2.6
5.11          -0.8
6.11          -0.3
8.11          -0.1

## COC(=S)CS and c1ccncc1, S···N

distance (Å)  energy (kJ/mol)
3.08          -10.3
3.28          -18.9
3.48          -20.9
3.68          -19.7
3.88          -17.3
4.18          -13.3
4.48          -9.9
4.98          -6.0
5.48          -3.8
6.48          -1.7
7.48          -1.0
9.48          -0.4